Enthalpies of isomers, computed (isolated molecules, 298.15 K)

C12H14O4S (±3 kJ/mol):

isomer: ΔH relative to the lowest isomer listed (kJ/mol)
- COC(=O)C/C=C/c1cccc(S(C)(=O)=O)c1: 17
- CC(=O)OC/C=C\c1cccc(S(C)(=O)=O)c1: 2
- CC(=O)Oc1cccc(/C=C/CS(C)(=O)=O)c1: 0

C14H18N4 (±3 kJ/mol):

- C[C@H](CCc1cnc2ncnnc2c1)C1CCC1: 113
- CN1CCCc2c[nH]c(NCc3ccccn3)c21: 16
- CCc1nc(/C=N\c2ccccc2N(C)C)c[nH]1: 0

C5H7BrOS (±0.8 kJ/mol):

- C=CO[C@H](S)/C=C\Br: 2
- C=CO[C@H](S)/C=C/Br: 0

C14H14N2O (±3 kJ/mol):

- C=C[C@H](N/C=C/[C@H]1CO1)c1ccc(C#N)cc1: 335
- CC(=O)[C@](C)(c1ccccc1)c1cccnn1: 179
- NCc1cc(C(N)=O)cc(-c2ccccc2)c1: 0

C8H16N2O2 (±0.9 kJ/mol):

- CC(=O)N[C@H]1CCNC[C@H]1CO: 3
- CC(=O)N[C@H]1CCNC[C@@H]1CO: 0

C10H17P (±0.9 kJ/mol):

- C=C(C)/C=C(/C1CC1)P(C)C: 3
- C=C(C)/C=C(\C1CC1)P(C)C: 0